# Conformers (calculated, gas phase, atoms numbered as in the SMILES, hydrogens last, from a machine-learned potential, ±0.004 eV)

## O=C(NC(=O)[C@@H]1CCCCC[C@@H]1/C=N/O)Nc1cnco1

conformer  shape                                                                                                                                                                ΔE (eV)
1          O1-C2-N3-C4 179°; C2-N3-C4-O5 3°; N3-C4-C6-C7 -161°; C11-C12-C13-N14 -120°; C13-N14-O15-H36 -176°; hydrogen bond N3-H···N14 1.97 Å; hydrogen bond N16-H···O5 1.86 Å  0.000
2          O1-C2-N3-C4 180°; C2-N3-C4-O5 3°; N3-C4-C6-C7 -132°; C11-C12-C13-N14 -12°; C13-N14-O15-H36 180°; hydrogen bond N16-H···O5 1.85 Å                                     0.039
3          O1-C2-N3-C4 179°; C2-N3-C4-O5 3°; N3-C4-C6-C7 -157°; C11-C12-C13-N14 123°; C13-N14-O15-H36 -180°; hydrogen bond N16-H···O5 1.85 Å                                    0.077
4          O1-C2-N3-C4 177°; C2-N3-C4-O5 2°; N3-C4-C6-C7 116°; C11-C12-C13-N14 128°; C13-N14-O15-H36 -177°; hydrogen bond N3-H···N14 2.03 Å; hydrogen bond N16-H···O5 1.83 Å    0.099
5          O1-C2-N3-C4 -178°; C2-N3-C4-O5 -1°; N3-C4-C6-C7 -4°; C11-C12-C13-N14 123°; C13-N14-O15-H36 180°; hydrogen bond N16-H···O5 1.84 Å                                     0.132

## O=C(NC(=O)[C@@H]1CCCCC[C@@H]1/C=N\O)Nc1cnco1

conformer  shape                                                                                                                               ΔE (eV)
1          O1-C2-N3-C4 159°; C2-N3-C4-O5 27°; N3-C4-C6-C7 -151°; C11-C12-C13-N14 139°; C13-N14-O15-H36 175°; hydrogen bond N16-H···O5 1.86 Å   0.000
2          O1-C2-N3-C4 178°; C2-N3-C4-O5 4°; N3-C4-C6-C7 -157°; C11-C12-C13-N14 161°; C13-N14-O15-H36 -177°; hydrogen bond N16-H···O5 1.86 Å   0.002
3          O1-C2-N3-C4 172°; C2-N3-C4-O5 12°; N3-C4-C6-C7 -154°; C11-C12-C13-N14 138°; C13-N14-O15-H36 -179°; hydrogen bond N16-H···O5 1.85 Å  0.034
4          O1-C2-N3-C4 -179°; C2-N3-C4-O5 0°; N3-C4-C6-C7 18°; C11-C12-C13-N14 74°; C13-N14-O15-H36 176°; hydrogen bond N16-H···O5 1.85 Å      0.250
5          O1-C2-N3-C4 6°; C2-N3-C4-O5 18°; N3-C4-C6-C7 -137°; C11-C12-C13-N14 163°; C13-N14-O15-H36 -170°                                     0.359